Bond lengths and angles, computed (isolated molecules, atoms numbered as in the SMILES, hydrogens last)

**NCCOC(=O)Cc1ccco1**

bond: length (Å)
N1-C2: 1.455
C2-C3: 1.513
C3-O4: 1.437
O4-C5: 1.339
C5=O6: 1.203
C5-C7: 1.515
C7-C8: 1.483
C8:C9: 1.355
C9:C10: 1.434
C10:C11: 1.354
C11:O12: 1.361
O12:C8: 1.363
N1-H13: 1.013
N1-H14: 1.012
C2-H15: 1.090
C2-H16: 1.090
C3-H17: 1.090
C3-H18: 1.090
C7-H19: 1.088
C7-H20: 1.090
C9-H21: 1.075
C10-H22: 1.075
C11-H23: 1.074

angle: value (degrees)
N1-C2-C3: 115.2
C2-C3-O4: 106.3
C3-O4-C5: 115.7
O4-C5-O6: 124.2
O4-C5-C7: 111.1
O6-C5-C7: 124.7
C5-C7-C8: 113.1
C7-C8-C9: 133.8
C7-C8-O12: 115.9
C9-C8-O12: 110.2
C8-C9-C10: 106.3
C9-C10-C11: 106.0
C10-C11-O12: 110.6
C11-O12-C8: 106.9

**C=C[C@H](OC(=O)CC(=O)O)S(C)(=O)=O**

bond: length (Å)
C1=C2: 1.330
C2-C3: 1.488
C3-O4: 1.430
O4-C5: 1.349
C5=O6: 1.199
C5-C7: 1.505
C7-C8: 1.508
C8=O9: 1.201
C8-O10: 1.341
C3-S11: 1.817
S11-C12: 1.761
S11=O13: 1.433
S11=O14: 1.432
C1-H15: 1.080
C1-H16: 1.081
C2-H17: 1.082
C3-H18: 1.088
C7-H19: 1.088
C7-H20: 1.088
O10-H21: 0.966
C12-H22: 1.086
C12-H23: 1.086
C12-H24: 1.088

angle: value (degrees)
C1-C2-C3: 122.2
C2-C3-O4: 108.9
C2-C3-S11: 108.6
O4-C3-S11: 109.0
C3-O4-C5: 116.8
O4-C5-O6: 124.9
O4-C5-C7: 110.2
O6-C5-C7: 124.9
C5-C7-C8: 110.6
C7-C8-O9: 125.6
C7-C8-O10: 110.8
O9-C8-O10: 123.6
C3-S11-C12: 103.9
C3-S11-O13: 105.5